Reaction thermochemistry (computed, gas phase, 298.15 K, ±4 kJ/mol)

reaction,type,heat of reaction (kJ/mol),ΔG (kJ/mol),log10 K
NNC1CCCO1 + ClCl (chlorine) ⇌ NNC1OCCC1Cl + Cl (hydrogen chloride),chlorination of a saturated carbon,-126.7,-123.1,21.6
NNC1CCCO1 + ClCl (chlorine) ⇌ NNC1CC(Cl)CO1 + Cl (hydrogen chloride),chlorination of a saturated carbon,-127.7,-124.2,21.8
N#Cc1ccc(C=CC=CB(O)O)cc1 + O (water) ⇌ N#Cc1ccc(C=CCC(O)B(O)O)cc1,addition of water to the C=C bond,-10.1,37.8,-6.6
N#Cc1ccc(C=CC=CB(O)O)cc1 + ClCl (chlorine) ⇌ N#Cc1ccc(C=CC=CB(O)O)cc1Cl + Cl (hydrogen chloride),chlorination of the aromatic ring,-114.1,-111.5,19.5
N#Cc1ccc(C=CC=CB(O)O)cc1 + Br (hydrogen bromide) ⇌ N#Cc1ccc(C=CC(Br)CB(O)O)cc1,addition of hydrogen bromide to the C=C bond,-46.0,0.9,-0.2
N#Cc1ccc(C=CC=CB(O)O)cc1 + Br (hydrogen bromide) ⇌ N#Cc1ccc(CC(Br)C=CB(O)O)cc1,addition of hydrogen bromide to the C=C bond,-41.6,4.4,-0.8